Electron affinities of radicals (computed, isolated molecules, 298.15 K, machine-learned potential, ±0.5 kcal/mol):

| radical | anion | electron affinity (kcal/mol) |
| --- | --- | --- |
| [CH2]S(=O)(=O)C=NOC(=O)CC=O | [CH2-]S(=O)(=O)C=NOC(=O)CC=O | 68.6 |
| CS(=O)(=O)C=NOC(=O)[CH]C=O | CS(=O)(=O)C=NOC(=O)[CH-]C=O | 81.9 |
| CC(C)C=C([O])CC(C)(C)C | CC(C)C=C([O-])CC(C)(C)C | 43.1 |
| [C]#CCNC(=O)C(N)C(C)=O | [C-]#CCNC(=O)C(N)C(C)=O | 77.1 |
| C#CC[N]C(=O)C(N)C(C)=O | C#CC[N-]C(=O)C(N)C(C)=O | 80.2 |
| C#CCNC(=O)[C](N)C(C)=O | C#CCNC(=O)[C-](N)C(C)=O | 50.0 |
| C#CCNC(=O)C(N)C([CH2])=O | C#CCNC(=O)C(N)C([CH2-])=O | 51.8 |